Geometry, computed (gas phase, Å, at the energy minimum)

21
C6H9BO5
O 4.2366 -0.8916 -1.0901
H 2.5287 0.8975 0.0626
H -1.6593 -0.1604 1.7373
H -4.1089 1.0705 0.6506
O 2.5004 -2.4305 -0.7149
C 0.7240 -0.2067 0.2249
O 0.7290 1.8043 1.5088
H -3.7194 -0.5557 0.1123
B 2.9432 -1.1503 -0.7591
C 0.0643 0.9120 1.0425
H 4.7200 -1.6987 -1.2802
O 0.1613 -1.2875 0.2031
H 1.7238 0.5344 -1.4300
C -2.1222 0.8203 -0.1091
H -4.0093 0.7157 -1.0969
H -1.7764 1.6023 1.8594
C -3.5887 0.5021 -0.1197
C -1.4237 0.7801 1.2374
H 1.5681 -2.4537 -0.4626
C 2.0104 0.0977 -0.4642
O -1.5018 1.0983 -1.1121

Structure: CC(=O)CC(=O)C(=O)CB(O)O

17
C6H7FO3
O -1.1412 -1.0538 0.5811
O -0.2680 1.2122 -1.6091
H 1.3532 0.1981 1.7742
H 0.5846 1.5168 0.8686
C 1.1792 -0.1657 -0.3188
C 0.3968 0.2076 -1.5791
H -1.6821 1.4995 2.1767
H 1.6102 -0.8458 -2.9881
C 0.6663 0.4330 0.9620
H -0.8621 0.4355 3.3084
O 2.1416 -0.8917 -0.3991
C 0.5547 -0.7455 -2.7361
H 0.1758 -1.7238 -2.4345
H -2.3939 -0.0872 2.5572
F -0.1415 -0.2964 -3.8227
C -0.7068 -0.1474 1.2575
C -1.4669 0.4546 2.4020

Structure: CC(=O)CC(=O)C(=O)CF